Bonds broken and formed, computed (isolated molecules, 298.15 K, bond dissociation enthalpies in kJ/mol, ±2 kJ/mol):

C#CC(N)C(=O)OC + S (hydrogen sulfide) -> COC(=O)C(N)S + C#C (acetylene)
Broken: C-C in C#CC(N)C(=O)OC 426, S-H in S (hydrogen sulfide) 380
Formed: C-S in COC(=O)C(N)S 234, C-H in C#C (acetylene) 557
ΔH = 806 - 791 = 15 kJ/mol